Bond dissociation enthalpies of CN1CCC(F)C1, computed (isolated molecules, 298.15 K, ±1.8 kJ/mol):

bond: radicals formed, bond dissociation enthalpy (kJ/mol)
C-N: methyl radical ([CH3]) + FC1CC[N]C1, 323
C-H: CN1[CH]C(F)CC1 + hydrogen atom ([H]), 369
C-H: CN1[CH]CC(F)C1 + hydrogen atom ([H]), 382
C-H: [CH2]N1CCC(F)C1 + hydrogen atom ([H]), 386
C-H: CN1C[CH]C(F)C1 + hydrogen atom ([H]), 415
C-H: CN1CC[C](F)C1 + hydrogen atom ([H]), 416
C-F: CN1C[CH]CC1 + fluorine atom ([F]), 472